Enthalpies of isomers, calculated (gas phase, 298.15 K):

**C11H11N3O (±0.03 eV)**

isomer: enthalpy above the lowest of these (eV)
Nc1nc(=O)[nH]cc1Cc1ccccc1: 0.000
N#Cc1ccc(NC(=O)NC2CC2)cc1: 1.204

**C8H18N2O (±0.02 eV)**

CCCNC(=O)NCC(C)C: 0.000
CC(C)(C)CNC(=O)CCN: 0.117
CN(CC(C)(C)C)C(=O)CN: 0.553
CCO[C@H]1CCC[C@H](NC)N1: 1.263
CN(C)[C@H]1CCC[C@@H](CO)N1: 1.363
CC(C)[C@H]1CN(CN)CCO1: 1.382

**C5H8BBrO2S2 (±0.009 eV)**

OB(O)[C@H]1C[C@H]2S[C@H](Br)S[C@H]21: 0.000
OB(O)[C@H]1C[C@H]2S[C@@H](Br)S[C@H]21: 0.038
OB(O)[C@H]1C[C@@H]2S[C@H](Br)S[C@H]21: 0.702
OB(O)[C@H]1C[C@H]2S[C@@H](Br)S[C@@H]21: 0.791